## Electron affinities of radicals, computed (isolated molecules, 298.15 K, ±0.02 eV)

| radical | anion | electron affinity (eV) |
| --- | --- | --- |
| [NH]CC(C=O)C=CC1CC1 | [NH-]CC(C=O)C=CC1CC1 | 1.264 |
| NC=C[C](C=O)C1CC1 | NC=C[C-](C=O)C1CC1 | 1.485 |
| [NH]C=CC(C=O)C1CC1 | [NH-]C=CC(C=O)C1CC1 | 1.800 |
| NC[C](C=O)C=CC1CC1 | NC[C-](C=O)C=CC1CC1 | 1.906 |
| Cc1ccc(C=C[CH]C=O)cc1 | Cc1ccc(C=C[CH-]C=O)cc1 | 2.020 |
| NC=C[C](C=O)C(=O)O | NC=C[C-](C=O)C(=O)O | 2.535 |
| N#C[CH]C=CC(C#N)C=O | N#C[CH-]C=CC(C#N)C=O | 2.586 |
| NC(=O)C=C[CH]C=O | NC(=O)C=C[CH-]C=O | 2.597 |
| NC(=O)[C](C=O)C=CC1CCC1 | NC(=O)[C-](C=O)C=CC1CCC1 | 2.686 |
| N#CC=C[C](S)C=O | N#CC=C[C-](S)C=O | 2.910 |
| N#CCC=C[C](C#N)C=O | N#CCC=C[C-](C#N)C=O | 3.175 |
| [NH]C(=O)C=CCC=O | [NH-]C(=O)C=CCC=O | 3.244 |
| N#CC=CC([S])C=O | N#CC=CC([S-])C=O | 3.250 |
| [NH]C(=O)C(C=O)C=CC1CCC1 | [NH-]C(=O)C(C=O)C=CC1CCC1 | 3.353 |